Conformers of CS(=O)(=O)[C@H]1CCN[C@H]2CCCC[C@@H](Cl)[C@H]2CS1, computed (gas phase, atoms numbered as in the SMILES, hydrogens last, ±0.1 kcal/mol)

conformer: shape; ΔE (kcal/mol)
- 1: C1-S2-C5-C6 173°; 0.00
- 2: C1-S2-C5-C6 159°; 3.79
- 3: C1-S2-C5-C6 -74°; 4.62
- 4: C1-S2-C5-C6 168°; 4.94